Geometry (computed, gas phase, Å, at the energy minimum)

**C#C[C@@]12CCCC[C@@H]1N[C@@H](P(C)C)S[C@H]2C=C, C14H22NPS**

39
C#C[C@@]12CCCC[C@@H]1N[C@@H](P(C)C)S[C@H]2C=C
H -1.0394 1.4766 1.0018
H 2.4242 2.7535 -2.5063
C -0.4099 -2.8040 1.4289
C -2.5066 1.8361 -0.4683
C -1.8613 -2.3430 1.4593
H 1.2638 -2.7497 0.0466
H 5.1839 0.4323 -0.5316
H 4.1521 2.4336 -2.3855
C 3.2135 2.4257 -1.8317
C -3.2662 2.5717 0.3415
C 1.5005 1.0598 -0.0748
C 0.2192 -2.4425 0.0902
C -1.2801 -0.3750 -0.0750
C -1.2323 1.1866 -0.0328
H 3.2889 3.1285 -1.0000
H -2.4246 -2.8523 0.6735
H 0.7547 -0.0004 1.4995
P 2.8878 0.7092 -1.2604
C 4.2304 0.5508 -0.0179
H 1.8386 1.7596 0.6932
H -2.3311 -2.5971 2.4103
H 4.2871 1.4226 0.6364
H -1.4005 -0.3481 2.0713
C -1.9298 -0.8384 1.2464
S 0.1296 1.8668 -1.0236
C 0.1596 -0.9517 -0.2219
H -0.3155 -2.9731 -0.7013
N 1.1141 -0.1819 0.5713
H 0.4593 -0.8149 -1.2612
C -2.7020 -1.2739 -2.1495
C -2.0717 -0.8523 -1.2113
H -2.8006 1.6755 -1.4982
H -3.2592 -1.6366 -2.9774
H -0.3429 -3.8800 1.5918
H -2.9577 -0.4740 1.2742
H -2.9882 2.7421 1.3735
H 0.1434 -2.3279 2.2449
H -4.1821 3.0246 -0.0093
H 4.0505 -0.3388 0.5831

Rotational constants (GHz): 0.550, 0.314, 0.240

**C#C[C@@]12CCCC[C@@H]1N[C@H](P(C)C)S[C@H]2C=C, C14H22NPS**

39
C#C[C@@]12CCCC[C@@H]1N[C@H](P(C)C)S[C@H]2C=C
H 1.7532 -2.6341 -1.1953
C 0.8508 0.0019 -1.2161
H 1.7124 -0.9264 0.5239
C -3.3230 0.4094 1.6348
H 3.2003 2.7134 1.6412
C 0.8097 -1.0622 -0.0901
N -0.4022 -0.8998 0.7117
P -1.8525 0.1660 2.7024
H -0.2652 0.5287 -2.9797
H -0.2983 -3.6764 -2.0834
C -0.3363 -1.6251 -2.7599
C 2.2260 2.4947 1.2285
C -1.7578 1.7996 3.5305
H 3.9999 -0.3917 -3.1919
H 1.3556 2.8717 1.7483
H -3.3303 -0.3662 0.8703
C -0.3553 -2.6753 -1.6537
C 0.8044 -2.4686 -0.6824
C 3.1097 -0.2810 -2.6233
H 3.0212 1.4386 -0.3826
H -2.5948 1.8817 4.2234
H -1.2520 -0.0347 -1.6302
C -0.3303 -0.2136 -2.1813
H -3.3408 1.3853 1.1514
H 0.5494 -1.7670 -3.3837
H -1.2985 -2.6081 -1.1092
H -1.7958 2.6281 2.8238
C -0.4671 0.3310 1.4800
H -1.2058 -1.7459 -3.4075
H -0.8369 1.8637 4.1092
H 0.4454 0.5080 2.0677
H -0.4777 -1.6863 1.3491
C 2.1187 1.7891 0.1046
S -0.6548 1.7384 0.3579
H 0.7407 2.1259 -1.4737
H 0.7534 -3.1928 0.1349
C 2.0988 -0.1600 -1.9757
C 0.8412 1.4444 -0.6232
H -4.2156 0.2955 2.2492

Rotational constants (GHz): 0.612, 0.321, 0.252